## Calculated reaction enthalpies from bond strengths (gas phase, 298.15 K, bond dissociation enthalpies in kcal/mol, from a machine-learned potential, ±0.5 kcal/mol)

CNC(=O)C(N)N(C)C + C -> CNC(C)=O + CN(C)CN
Broken: C-C in CNC(=O)C(N)N(C)C 83.3, C-H in C 104.7
Formed: C-C in CNC(C)=O 88.2, C-H in CN(C)CN 92.2
ΔH = 188.0 - 180.4 = 7.6 kcal/mol

CNC(=O)C(N)NC(C)=O + F -> CC(=O)NF + CNC(=O)CN
Broken: N-C in CNC(=O)C(N)NC(C)=O 86.1, F-H in F 136.3
Formed: N-F in CC(=O)NF 71.9, C-H in CNC(=O)CN 83.4
ΔH = 222.4 - 155.3 = 67.1 kcal/mol

CNC(=O)C(N)S + ClCl -> Cl + CNC(=O)C(N)(S)Cl
Broken: H-C in CNC(=O)C(N)S 80.1, Cl-Cl in ClCl 57.8
Formed: H-Cl in Cl 103.0, C-Cl in CNC(=O)C(N)(S)Cl 65.3
ΔH = 137.9 - 168.3 = -30.4 kcal/mol

CNC(=O)C(N)S(C)(=O)=O + O -> CS(=O)(=O)O + CNC(=O)CN
Broken: S-C in CNC(=O)C(N)S(C)(=O)=O 56.8, O-H in O 118.6
Formed: S-O in CS(=O)(=O)O 90.4, C-H in CNC(=O)CN 83.4
ΔH = 175.4 - 173.8 = 1.6 kcal/mol